Calculated tautomers (isolated molecules, 298.15 K, ±0.3 kcal/mol)

tautomer A	tautomer B	ΔH (A to B) (kcal/mol)	ΔG (A to B) (kcal/mol)
CS(=O)CC(=N)O	CS(=O)C=C(N)O	4.0	3.9
CS(=O)CC(=N)O	CS(=O)CC(N)=O	-12.0	-12.5
C[Si](C)(C)CC(=N)O	C[Si](C)(C)C=C(N)O	10.5	10.0
C[Si](C)(C)CC(=N)O	C[Si](C)(C)CC(N)=O	-11.6	-12.0
Cc1ccc(CC(=N)O)cc1	Cc1ccc(C=C(N)O)cc1	9.5	9.6
Cc1ccc(CC(=N)O)cc1	Cc1ccc(CC(N)=O)cc1	-11.0	-11.5
N#CCC(=N)O	N#CCC(N)=O	-12.3	-12.8
N#CCC(=N)O	N#CC=C(N)O	1.9	2.0